# Proton affinities of ON=Cc1ccncc1, calculated (gas phase, 298.15 K, ±2 kJ/mol)

ion formed	atom	proton affinity (kJ/mol)
ON=Cc1cc[nH+]cc1	N	939
O[NH+]=Cc1ccncc1	N	831
[OH2+]N=Cc1ccncc1	O	730